Electron affinities of radicals (computed, gas phase, 298.15 K, ±0.5 kcal/mol)

radical: anion; electron affinity (kcal/mol)
- [CH2]S(=O)(=O)c1csc(F)n1: [CH2-]S(=O)(=O)c1csc(F)n1; 60.8